# Tautomeric equilibria, computed (isolated molecules, 298.15 K, machine-learned potential, ±0.4 kcal/mol)

| tautomer A | tautomer B | ΔH (A to B) (kcal/mol) | ΔG (A to B) (kcal/mol) | B at equilibrium (%) |
| --- | --- | --- | --- | --- |
| O=C(O)C(NF)C(F)F | OC(O)=C(NF)C(F)F | 14.2 | 14.6 | <1 |
| O=C(O)C(NS)B(O)O | OB(O)C(NS)=C(O)O | 14.6 | 14.4 | <1 |
| CC(=O)CC1C=COC1 | C=C(O)CC1C=COC1 | 12.3 | 13.0 | <1 |
| CC(=O)CC1C=COC1 | CC(O)=CC1C=COC1 | 9.9 | 11.5 | <1 |